Vibrations, computed (gas phase, harmonic)

**O/N=C/c1ccc(CCCc2ccncc2)cn1, C14H15N3O**

Vibrational wavenumbers, cm⁻¹: 16, 26, 41, 60, 73, 93, 138, 146, 207, 216, 282, 327, 349, 359, 384, 387, 414, 423, 450, 485, 497, 549, 572, 620, 654, 678, 744, 760, 771, 793, 814, 847, 865, 889, 892, 896, 956, 970, 981, 997, 1000, 1002, 1005, 1010, 1020, 1046, 1083, 1091, 1110, 1144, 1169, 1187, 1234, 1237, 1246, 1249, 1268, 1283, 1295, 1302, 1323, 1351, 1372, 1383, 1393, 1428, 1442, 1446, 1488, 1494, 1496, 1529, 1532, 1608, 1609, 1645, 1648, 1679, 3035, 3039, 3044, 3075, 3086, 3092, 3152, 3162, 3168, 3170, 3174, 3186, 3190, 3215, 3839
Zero-point energy: 706.4 kJ/mol
Entropy at 298.15 K (vibrations below 60 cm^-1 counted as 60): 536.0 J/(mol K)
Rotational constants (GHz): 0.922, 0.184, 0.164

**O/N=C/c1ccc(CN[C@@H]2Cc3ccccc3N2)cc1F, C16H16FN3O**

Vibrational wavenumbers, cm⁻¹: 14, 40, 47, 69, 84, 110, 116, 154, 201, 227, 235, 256, 311, 318, 333, 356, 378, 403, 411, 421, 459, 462, 482, 532, 541, 556, 557, 592, 598, 631, 663, 702, 725, 735, 752, 762, 797, 824, 850, 860, 863, 869, 883, 894, 937, 948, 965, 968, 985, 993, 996, 1000, 1039, 1056, 1093, 1117, 1121, 1137, 1170, 1176, 1187, 1204, 1216, 1246, 1271, 1278, 1288, 1299, 1303, 1318, 1326, 1334, 1354, 1370, 1418, 1439, 1446, 1466, 1477, 1496, 1499, 1505, 1525, 1546, 1617, 1642, 1660, 1671, 1679, 3001, 3045, 3061, 3079, 3097, 3154, 3173, 3180, 3189, 3192, 3198, 3206, 3208, 3554, 3582, 3843
Zero-point energy: 781.3 kJ/mol
Entropy at 298.15 K (vibrations below 60 cm^-1 counted as 60): 561.7 J/(mol K)
Rotational constants (GHz): 0.550, 0.224, 0.194

**O/N=C\c1ccc(CN[C@@H]2Cc3ccccc3N2)cc1F, C16H16FN3O**

Vibrational wavenumbers, cm⁻¹: 13, 24, 46, 59, 72, 115, 128, 188, 210, 247, 251, 266, 283, 316, 343, 359, 417, 421, 434, 451, 457, 461, 530, 538, 546, 555, 573, 598, 630, 660, 677, 715, 726, 739, 753, 762, 797, 824, 848, 851, 861, 864, 882, 894, 928, 937, 944, 952, 968, 985, 995, 1001, 1039, 1056, 1093, 1113, 1120, 1138, 1170, 1180, 1187, 1204, 1207, 1246, 1276, 1278, 1286, 1307, 1319, 1325, 1328, 1354, 1363, 1370, 1404, 1418, 1439, 1468, 1477, 1495, 1499, 1505, 1525, 1535, 1614, 1642, 1660, 1668, 1692, 3000, 3045, 3060, 3080, 3097, 3173, 3180, 3191, 3193, 3198, 3203, 3206, 3266, 3556, 3584, 3842
Zero-point energy: 783.4 kJ/mol
Entropy at 298.15 K (vibrations below 60 cm^-1 counted as 60): 557.0 J/(mol K)
Rotational constants (GHz): 0.530, 0.242, 0.208

**O/N=C/c1ccc(F)nc1, C6H5FN2O**

Vibrational wavenumbers, cm⁻¹: 68, 135, 136, 220, 350, 387, 396, 414, 451, 472, 548, 618, 649, 764, 832, 854, 893, 937, 969, 998, 1003, 1043, 1137, 1246, 1288, 1293, 1306, 1329, 1407, 1454, 1536, 1625, 1648, 1683, 3126, 3175, 3212, 3229, 3841
Zero-point energy: 279.2 kJ/mol
Entropy at 298.15 K (vibrations below 60 cm^-1 counted as 60): 379.1 J/(mol K)
Rotational constants (GHz): 5.319, 0.625, 0.559

**O/N=C\c1ccc(F)nc1, C6H5FN2O**

Vibrational wavenumbers, cm⁻¹: 41, 122, 195, 277, 296, 422, 431, 445, 469, 510, 601, 646, 700, 767, 838, 853, 879, 909, 948, 961, 1002, 1044, 1150, 1222, 1298, 1303, 1335, 1362, 1384, 1430, 1528, 1624, 1641, 1697, 3168, 3173, 3225, 3268, 3840
Zero-point energy: 281.2 kJ/mol
Entropy at 298.15 K (vibrations below 60 cm^-1 counted as 60): 374.5 J/(mol K)
Rotational constants (GHz): 4.080, 0.748, 0.632

**O/N=C/c1ccc(NCc2ccncn2)cc1, C12H12N4O**

Vibrational wavenumbers, cm⁻¹: 23, 29, 54, 70, 116, 126, 165, 189, 244, 268, 297, 365, 373, 390, 404, 428, 434, 446, 489, 537, 541, 602, 638, 667, 700, 736, 752, 799, 828, 835, 840, 856, 884, 945, 972, 984, 985, 986, 1008, 1016, 1025, 1032, 1089, 1120, 1142, 1186, 1200, 1204, 1246, 1267, 1272, 1288, 1300, 1315, 1341, 1362, 1390, 1420, 1440, 1450, 1477, 1505, 1517, 1566, 1606, 1624, 1632, 1666, 1680, 3019, 3094, 3118, 3169, 3177, 3178, 3189, 3204, 3207, 3221, 3632, 3846
Zero-point energy: 600.8 kJ/mol
Entropy at 298.15 K (vibrations below 60 cm^-1 counted as 60): 510.0 J/(mol K)
Rotational constants (GHz): 1.233, 0.183, 0.171